Isomers (calculated, isolated molecules, 298.15 K)

C10H15NO2 (±0.6 kcal/mol):

isomer	enthalpy above the lowest of these (kcal/mol)
CN(C)COCOc1ccccc1	0.0
C=CC[C@H](C=C)N/C=C\OC(C)=O	12.5

C9H9NO4S (±0.2 kcal/mol):

isomer	enthalpy above the lowest of these (kcal/mol)
CC(=O)O/C=N\OC(=O)Cc1cccs1	0.0
CC(=O)O/C=N/OC(=O)Cc1cccs1	1.5

C13H11F3O (±0.3 kcal/mol):

isomer	enthalpy above the lowest of these (kcal/mol)
FC(F)(F)/C=C/C=C/C=C\Oc1ccccc1	0.0
FC(F)(F)/C=C/C=C/C=C/Oc1ccccc1	0.3
FC(F)(F)/C=C/C=C\C=C/Oc1ccccc1	1.5
FC(F)(F)/C=C/C=C\C=C\Oc1ccccc1	1.7

C13H23NO2S2 (±0.8 kcal/mol):

isomer	enthalpy above the lowest of these (kcal/mol)
O=S(=O)(C1C[C@H]2CCCC[C@@H]2C1)[C@@H]1NCCCS1	0.0
CC[C@H]1CC[C@H](S(=O)(=O)CSC#N)C[C@@H]1C(C)C	11.3
CC(C)(C)[C@H]1CSC[C@@](O)(/C=N/[C@H]2COCS2)C1	16.0

C6H12O2 (±0.18 kcal/mol):

isomer	enthalpy above the lowest of these (kcal/mol)
CC(C)/C=C\OCO	0.0
CC(C)/C=C/OCO	0.0

C10H15ClN6O3S (±0.3 kcal/mol):

isomer	enthalpy above the lowest of these (kcal/mol)
COC(=O)[C@]1(NC(=O)Nc2cn[nH]n2)SC[C@@H](Cl)[C@@]1(C)N	0.0
COC(=O)[C@]1(NC(=O)Nc2cn[nH]n2)SC[C@H](Cl)[C@@]1(C)N	0.9
COC(=O)[C@]1(NC(=O)Nc2cn[nH]n2)SC[C@H](Cl)[C@]1(C)N	2.6
COC(=O)[C@]1(NC(=O)Nc2cn[nH]n2)SC[C@@H](Cl)[C@]1(C)N	4.0